Calculated enthalpies of isomers of C12H16O (gas phase, 298.15 K, ±1 kJ/mol):

isomer	enthalpy above the lowest of these (kJ/mol)
CC(C)[C@@H]1O[C@@H]1Cc1ccccc1	6
CC(C)[C@@H]1O[C@H]1Cc1ccccc1	0